Calculated bonds broken and formed (gas phase, 298.15 K, bond dissociation enthalpies in kJ/mol, ±2 kJ/mol)

Cc1csc(O)n1 + chlorine, ClCl → Oc1nc(CCl)cs1 + hydrogen chloride, Cl: ΔH -108.2 kJ/mol
  broken: C-H in Cc1csc(O)n1 374.4, Cl-Cl in chlorine, ClCl 242.0
  formed: C-Cl in Oc1nc(CCl)cs1 293.5, H-Cl in hydrogen chloride, Cl 431.1

Cc1csc([N+](=O)[O-])n1 + hydrogen, [H][H] → O=[N+]([O-])c1nccs1 + methane, C: ΔH -31.9 kJ/mol
  broken: C-C in Cc1csc([N+](=O)[O-])n1 453.8, H-H in hydrogen, [H][H] 435.4
  formed: C-H in O=[N+]([O-])c1nccs1 483.1, C-H in methane, C 438.0